Calculated bonds broken and formed (isolated molecules, 298.15 K, bond dissociation enthalpies in kJ/mol, ±2 kJ/mol)

COC(=O)CSCC(N)=O + methane (C) → CCSCC(N)=O + methyl formate (COC=O): ΔH 35.9 kJ/mol
  broken: C-C in COC(=O)CSCC(N)=O 362.8, C-H in methane (C) 438.0
  formed: C-C in CCSCC(N)=O 349.0, C-H in methyl formate (COC=O) 415.9